**Enthalpies of isomers (calculated, gas phase, 298.15 K)**

C9H10FNO2 (±1 kJ/mol)

isomer	enthalpy above the lowest of these (kJ/mol)
CO/C(=C/c1ncccc1F)CO	0.0
CO/C(=C\c1ncccc1F)CO	28.2

C7H14O4S2 (±1 kJ/mol)

isomer	enthalpy above the lowest of these (kJ/mol)
CS(=O)(=O)[C@H]1CCC[C@@H]1S(C)(=O)=O	0.0
CS(=O)(=O)[C@H]1CCC[C@H]1S(C)(=O)=O	24.9

C10H18N2OS (±1 kJ/mol)

isomer	enthalpy above the lowest of these (kJ/mol)
CC(=O)N[C@]12CCCS[C@@H]1CNCC2	0.0
CC(=O)N[C@]12CCCS[C@H]1CNCC2	6.6

C15H17N3O (±1.2 kJ/mol)

isomer	enthalpy above the lowest of these (kJ/mol)
CC(=O)[C@]1(C#Cc2cnccn2)CC[C@@H]2CCN[C@@H]21	0.0
CC(=O)[C@]1(C#Cc2cnccn2)CC[C@H]2CCN[C@H]21	2.8
CC(=O)[C@]1(C#Cc2cnccn2)CC[C@@H]2CCN[C@H]21	39.3
CC(=O)[C@]1(C#Cc2cnccn2)CC[C@H]2CCN[C@@H]21	39.9

C14H22BrNSi (±1.1 kJ/mol)

isomer	enthalpy above the lowest of these (kJ/mol)
C/C=C/C[Si@](C)(CCCN)c1cccc(Br)c1	0.0
C/C=C\C[Si@](C)(CCCN)c1cccc(Br)c1	2.5

C14H21N3O4 (±1.3 kJ/mol)

isomer	enthalpy above the lowest of these (kJ/mol)
CC(C)(C)CO[C@H]1C[C@H]1OC(=O)N(C=O)Cc1ncc[nH]1	0.0
CC(C)(C)CO[C@H]1C[C@@H]1OC(=O)N(C=O)Cc1ncc[nH]1	5.6

C8H15NO2 (±0.9 kJ/mol)

isomer	enthalpy above the lowest of these (kJ/mol)
CN(C)/C=C/C(=O)CCCO	0.0
CN(C)/C=C\C(=O)CCCO	20.8

C14H11F (±3 kJ/mol)

isomer	enthalpy above the lowest of these (kJ/mol)
Fc1ccc(/C=C/c2ccccc2)cc1	0.0
C=Cc1ccc(-c2ccc(F)cc2)cc1	2.3
C=Cc1cccc(-c2ccc(F)cc2)c1	2.7
Fc1ccc([C@H]2C=CC3=CC=C[C@@H]32)cc1	115.9